## Vibrations of C[Si](C)(C)[C@@H]1NCC[C@@H]2CO[C@H]21, C9H19NOSi, calculated (isolated molecules, harmonic)

Frequencies (harmonic, cm-1): 29, 84, 91, 139, 156, 160, 171, 173, 190, 211, 216, 242, 268, 332, 344, 406, 444, 483, 527, 626, 666, 679, 700, 706, 731, 743, 768, 795, 852, 862, 869, 878, 892, 900, 950, 963, 991, 1035, 1059, 1115, 1122, 1150, 1159, 1177, 1196, 1227, 1263, 1284, 1286, 1289, 1296, 1298, 1305, 1340, 1348, 1375, 1418, 1439, 1457, 1460, 1461, 1468, 1472, 1478, 1485, 1497, 1504, 1521, 2944, 3007, 3024, 3027, 3028, 3028, 3031, 3032, 3039, 3084, 3095, 3104, 3108, 3109, 3111, 3115, 3118, 3125, 3509
Zero-point energy: 711 kJ/mol
Entropy at 298.15 K (vibrations below 60 cm^-1 counted as 60): 491.4 J/(mol K)
Rotational constants (GHz): 1.230, 0.596, 0.472